## Bond strengths, calculated (gas phase, 298.15 K, some bonds left out, ±0.5 kcal/mol)

### OB(O)c1cnno1

bond  radicals formed                        bond dissociation enthalpy (kcal/mol)
B-O   [OH] (hydroxyl radical) + O[B]c1cnno1  147.4
C-H   OB(O)c1[c]nno1 + [H] (hydrogen atom)   121.7
O-H   [O]B(O)c1cnno1 + [H] (hydrogen atom)   115.7

### OB(O)c1cnns1

bond  radicals formed                        bond dissociation enthalpy (kcal/mol)
B-O   [OH] (hydroxyl radical) + O[B]c1cnns1  146.6
C-B   O[B]O + [c]1cnns1                      124.9
C-H   OB(O)c1[c]nns1 + [H] (hydrogen atom)   116.6
O-H   [O]B(O)c1cnns1 + [H] (hydrogen atom)   114.8